# Computed conformers (gas phase, atoms numbered as in the SMILES, hydrogens last, ±0.1 kcal/mol)

## N[C@@](O)(COC(F)(F)F)c1ccc([N+](=O)[O-])cc1

conformer,shape,ΔE (kcal/mol)
1,H19-N1-C2-O3 54°; N1-C2-O3-H21 68°; N1-C2-C4-O5 -63°; C2-C4-O5-C6 -177°; C4-O5-C6-F7 -60°,0.00
2,H19-N1-C2-O3 -46°; N1-C2-O3-H21 160°; N1-C2-C4-O5 -173°; C2-C4-O5-C6 -174°; C4-O5-C6-F7 -178°; hydrogen bond O3-H···O5 2.19 Å,1.28
3,H19-N1-C2-O3 -55°; N1-C2-O3-H21 -55°; N1-C2-C4-O5 -55°; C2-C4-O5-C6 174°; C4-O5-C6-F7 58°,2.11
4,H19-N1-C2-O3 -157°; N1-C2-O3-H21 30°; N1-C2-C4-O5 61°; C2-C4-O5-C6 176°; C4-O5-C6-F7 -60°,2.12
5,H19-N1-C2-O3 73°; N1-C2-O3-H21 -69°; N1-C2-C4-O5 179°; C2-C4-O5-C6 -178°; C4-O5-C6-F7 180°,2.86

## CN(C)COCc1ccc(Cl)cc1

conformer,shape,ΔE (kcal/mol)
1,C1-N2-C4-O5 65°; N2-C4-O5-C6 -173°; C4-O5-C6-C7 73°; O5-C6-C7-C8 -138°,0.00
2,C1-N2-C4-O5 64°; N2-C4-O5-C6 179°; C4-O5-C6-C7 -69°; O5-C6-C7-C8 134°,0.05
3,C1-N2-C4-O5 64°; N2-C4-O5-C6 -179°; C4-O5-C6-C7 -178°; O5-C6-C7-C8 35°,0.54
4,C1-N2-C4-O5 65°; N2-C4-O5-C6 -179°; C4-O5-C6-C7 -177°; O5-C6-C7-C8 72°,0.76

## COc1cc(N)ccn1

conformer,shape,ΔE (kcal/mol)
1,C1-O2-C3-C4 -180°; C4-C5-N6-H14 -158°,0.00
2,C1-O2-C3-C4 -1°; C4-C5-N6-H14 -24°,4.18

17
COc1cc(N)ccn1 conformer 1, 0.00 kcal/mol
C 0.080 -1.216 -2.845
O -0.730 -0.498 -1.919
C -0.177 -0.248 -0.716
C -0.977 0.456 0.188
C -0.455 0.741 1.438
N -1.206 1.387 2.402
C 0.850 0.302 1.723
C 1.539 -0.382 0.749
N 1.051 -0.668 -0.471
H 0.994 -0.669 -3.065
H -0.528 -1.317 -3.737
H 0.345 -2.194 -2.451
H -1.973 0.756 -0.101
H -0.680 1.858 3.117
H -1.979 1.930 2.059
H 1.300 0.491 2.687
H 2.546 -0.730 0.942

17
COc1cc(N)ccn1 conformer 2, 4.18 kcal/mol
C -2.539 0.141 -1.312
O -1.322 0.749 -1.694
C -0.241 0.521 -0.916
C -0.288 -0.267 0.233
C 0.886 -0.438 0.965
N 0.908 -1.254 2.082
C 2.047 0.188 0.507
C 1.964 0.947 -0.647
N 0.854 1.125 -1.363
H -2.454 -0.947 -1.301
H -2.867 0.490 -0.331
H -3.266 0.437 -2.060
H -1.198 -0.746 0.560
H 0.025 -1.394 2.540
H 1.661 -1.086 2.725
H 2.984 0.085 1.035
H 2.848 1.446 -1.024

## C[S@@](=O)[C@H]1C=C[C@@H](CC(=O)O)C=C1

conformer,shape,ΔE (kcal/mol)
1,C1-S2-C4-C5 -60°; C6-C7-C8-C9 -169°; C7-C8-C9-O10 11°; C8-C9-O11-H23 -178°,0.00
2,C1-S2-C4-C5 -58°; C6-C7-C8-C9 -67°; C7-C8-C9-O10 -14°; C8-C9-O11-H23 178°,0.15
3,C1-S2-C4-C5 -58°; C6-C7-C8-C9 63°; C7-C8-C9-O10 79°; C8-C9-O11-H23 178°,0.63
4,C1-S2-C4-C5 64°; C6-C7-C8-C9 -66°; C7-C8-C9-O10 -10°; C8-C9-O11-H23 178°,0.73
5,C1-S2-C4-C5 -180°; C6-C7-C8-C9 73°; C7-C8-C9-O10 97°; C8-C9-O11-H23 151°; hydrogen bond O11-H···O3 1.93 Å,1.33